Bond lengths and angles of COC(Cl)Cl (calculated, isolated molecules, atoms numbered as in the SMILES, hydrogens last):

bond: length (Å)
C1-O2: 1.427
O2-C3: 1.350
C3-Cl4: 1.793
C3-Cl5: 1.793
C1-H6: 1.084
C1-H7: 1.088
C1-H8: 1.088
C3-H9: 1.081

angle: value (degrees)
C1-O2-C3: 116.7
O2-C3-Cl4: 113.2
O2-C3-Cl5: 113.1
Cl4-C3-Cl5: 108.3